**Calculated isomers (isolated molecules, 298.15 K)**

C16H18FN5O (±4 kJ/mol)

isomer	relative enthalpy (kJ/mol)
C[C@@]1(F)CNC[C@H]1CNC(=O)c1ncnc2ccc3c(c12)NC3	0.0
CC/C=C/c1ncc(F)nc1Cc1ncc(/C=C/OCC)nn1	173.8

C13H10F4 (±1.1 kJ/mol)

isomer	relative enthalpy (kJ/mol)
Fc1ccc([C@H]2C=C[C@@H](C(F)(F)F)C=C2)cc1	0.0
Fc1ccc([C@H]2C=C[C@H](C(F)(F)F)C=C2)cc1	2.2

C18H17NO2 (±4 kJ/mol)

isomer	relative enthalpy (kJ/mol)
C#Cc1cnc2c(c1)[C@@H](COc1ccccc1)CCCO2	0.0
C#CO/N=C/c1cc(C(C)(C)C)cc2cc(C=O)ccc12	148.4

C9H16N2O3 (±3 kJ/mol)

isomer	relative enthalpy (kJ/mol)
N[C@@H]1C[C@@H]2C[C@@H](N)[C@@H](C(=O)O)C[C@@H]2O1	0.0
CN[C@@]1(/C=N/O)CCC[C@@H](C(C)=O)O1	266.0
O/N=C/[C@@H]1ONCC[C@@H]2COCC[C@H]21	432.1